## Conformers, calculated (isolated molecules, atoms numbered as in the SMILES, hydrogens last, machine-learned potential, ±0.4 kJ/mol)

### C=CCC/C(=N\CB(O)O)OC

conformer,shape,relative energy (kJ/mol)
1,C1-C2-C3-C4 -110°; C2-C3-C4-C5 67°; C3-C4-C5-N6 -97°; C5-N6-C7-B8 126°; N6-C7-B8-O9 12°; hydrogen bond O9-H···N6 2.18 Å,0.00
2,C1-C2-C3-C4 -117°; C2-C3-C4-C5 58°; C3-C4-C5-N6 75°; C5-N6-C7-B8 149°; N6-C7-B8-O9 7°; hydrogen bond O9-H···N6 2.12 Å,1.71
3,C1-C2-C3-C4 -121°; C2-C3-C4-C5 59°; C3-C4-C5-N6 84°; C5-N6-C7-B8 87°; N6-C7-B8-O9 -29°,21.74
4,C1-C2-C3-C4 -119°; C2-C3-C4-C5 -179°; C3-C4-C5-N6 91°; C5-N6-C7-B8 86°; N6-C7-B8-O9 -22°,30.98

### C=CCC/C(=N/CC(=C)C)OC

conformer,shape,relative energy (kJ/mol)
1,C1-C2-C3-C4 -1°; C2-C3-C4-C5 179°; C3-C4-C5-N6 -2°; C5-N6-C7-C8 -177°; N6-C7-C8-C9 2°,0.00
2,C1-C2-C3-C4 -117°; C2-C3-C4-C5 -180°; C3-C4-C5-N6 1°; C5-N6-C7-C8 177°; N6-C7-C8-C9 -123°,0.01
3,C1-C2-C3-C4 113°; C2-C3-C4-C5 69°; C3-C4-C5-N6 9°; C5-N6-C7-C8 101°; N6-C7-C8-C9 118°,1.40
4,C1-C2-C3-C4 1°; C2-C3-C4-C5 180°; C3-C4-C5-N6 1°; C5-N6-C7-C8 91°; N6-C7-C8-C9 -1°,2.08
5,C1-C2-C3-C4 -2°; C2-C3-C4-C5 75°; C3-C4-C5-N6 13°; C5-N6-C7-C8 179°; N6-C7-C8-C9 123°,3.74